Bond dissociation enthalpies, calculated (isolated molecules, 298.15 K, ±0.5 kcal/mol)

CC(=O)N=Cc1ccc(Cl)cc1

| bond | radicals formed | bond dissociation enthalpy (kcal/mol) |
| --- | --- | --- |
| C-C | [CH3] + O=[C]N=Cc1ccc(Cl)cc1 | 66.9 |
| C-N | C[C]=O + [N]=Cc1ccc(Cl)cc1 | 78.6 |
| C-H | [CH2]C(=O)N=Cc1ccc(Cl)cc1 + [H] | 96.7 |
| C-Cl | CC(=O)N=Cc1cc[c]cc1 + [Cl] | 96.9 |
| C-H | CC(=O)N=[C]c1ccc(Cl)cc1 + [H] | 99.6 |
| C-C | [CH]=NC(C)=O + Clc1cc[c]cc1 | 108.5 |
| C-H | CC(=O)N=Cc1[c]cc(Cl)cc1 + [H] | 113.6 |
| C-H | CC(=O)N=Cc1c[c]c(Cl)cc1 + [H] | 114.6 |

C#Cc1ccc(Cl)cc1

| bond | radicals formed | bond dissociation enthalpy (kcal/mol) |
| --- | --- | --- |
| C-Cl | C#Cc1cc[c]cc1 + [Cl] | 97.0 |
| C-H | C#Cc1[c]cc(Cl)cc1 + [H] | 114.2 |
| C-H | C#Cc1c[c]c(Cl)cc1 + [H] | 114.7 |
| C-H | [C]#Cc1ccc(Cl)cc1 + [H] | 130.9 |
| C-C | [C]#C + Clc1cc[c]cc1 | 140.1 |